Proton affinities (computed, gas phase, 298.15 K, ±0.02 eV)

NCc1ccc(C(F)(F)F)nc1

ion formed,atom,proton affinity (eV)
NCc1ccc(C(F)(F)F)[nH+]c1,N,9.471
[NH3+]Cc1ccc(C(F)(F)F)nc1,N,9.086

CNC1CCCC(O)C1

ion formed,atom,proton affinity (eV)
C[NH2+]C1CCCC(O)C1,N,10.300